# Tautomers, computed (isolated molecules, 298.15 K, ±0.016 eV)

tautomer A: tautomer B; ΔH (A to B) (eV); ΔG (A to B) (eV); B at equilibrium (%)
OCCc1c[nH]cn1: OCCc1cnc[nH]1; 0.062; 0.046; 14
CC(=O)NC1(O)CS1: CC(O)=NC1(O)CS1; 0.501; 0.523; <1
CC(=O)NC1(O)CS1: C=C(O)NC1(O)CS1; 1.089; 1.107; <1
O=COCCCC(=O)O: O=COCCC=C(O)O; 0.967; 1.015; <1
O=Cc1ccncc1S: OC=C1C=CN=CC1=S; 0.464; 0.498; <1
O=Cc1ccncc1S: O=CC1C=CN=CC1=S; 1.339; 1.309; <1
Sc1cc(Cl)on1: S=c1cc(Cl)o[nH]1; 0.424; 0.439; <1
Cc1cc(CO)n[nH]1: Cc1cc(CO)[nH]n1; 0.017; 0.029; 24